Acidities of CC(=O)C1CC(Br)CO1, computed (isolated molecules, 298.15 K, from a machine-learned potential, ±2 kJ/mol)

ion formed	atom	deprotonation enthalpy (kJ/mol)
[CH2-]C(=O)C1CC(Br)CO1	C	1493
CC(=O)[C-]1CC(Br)CO1	C	1516